Proton affinities (calculated, isolated molecules, 298.15 K, from a machine-learned potential, ±0.5 kcal/mol)

CC(Br)c1ccncc1:

ion formed: atom; proton affinity (kcal/mol)
CC(Br)c1cc[nH+]cc1: N; 223.5

CC(C)(C)C(Br)CCO:

CC(C)(C)C(Br)CC[OH2+]: O; 196.9

CC(C)(C)C(Br)CS:

CC(C)(C)C(Br)C[SH2+]: S; 192.2

CC(C)(C)CC(Br)CCO:

CC(C)(C)CC(Br)CC[OH2+]: O; 196.7

CC(C)(C)CC(Br)c1ccc(C#N)cc1:

CC(C)(C)CC(Br)c1ccc(C#[NH+])cc1: N; 195.8

CC(C)CC(Br)c1ccc(N)cc1:

CC(C)CC(Br)c1ccc([NH3+])cc1: N; 209.7